**Geometry (calculated, gas phase, Å, at the energy minimum)**

23
C6H9F3N2O3
F -0.3993 3.6278 -1.2698
O -0.3022 -0.0840 1.7236
H -1.6754 -1.6631 1.7333
H -0.4289 -1.7169 3.0072
C -1.0759 -1.0689 2.4192
F 1.3373 3.6499 -2.5444
H 0.4236 -2.5927 1.0773
O -1.4560 -3.0923 -0.4900
C 0.6688 2.9237 -1.6689
C 0.9252 1.7808 0.3591
H -0.0605 -0.6295 -1.8903
N -0.6772 -1.4206 -1.8108
C 0.4615 -0.4596 0.6753
H -0.1200 2.0501 0.5152
H -1.4311 -1.5353 -2.4628
C -0.6538 -2.2056 -0.7116
C 0.4958 -1.8972 0.2485
F 0.1821 1.8458 -2.3053
H 1.4926 2.0235 1.2539
H -1.7226 -0.5064 3.0828
O 1.4872 2.6158 -0.6608
N 1.0916 0.4051 -0.0078
H 1.4372 -2.0505 -0.2731

Structure: CO/C(CC(N)=O)=N\COC(F)(F)F